Electron affinities of radicals, computed (gas phase, 298.15 K, ±0.5 kcal/mol)

| radical | anion | electron affinity (kcal/mol) |
| --- | --- | --- |
| [CH2]S(=O)C=C(N)C1CC1 | [CH2-]S(=O)C=C(N)C1CC1 | 40.9 |
| CS(=O)C=C([NH])C1CC1 | CS(=O)C=C([NH-])C1CC1 | 53.7 |
| CSC=C(B([O])O)C1CC1 | CSC=C(B([O-])O)C1CC1 | 64.3 |
| C[Si](C)(C)C(=CC[NH])C1CC1 | C[Si](C)(C)C(=CC[NH-])C1CC1 | 25.3 |